Reaction thermochemistry, computed (isolated molecules, 298.15 K, ±3 kJ/mol)

reaction                                                         type                                                heat of reaction (kJ/mol)  ΔG (kJ/mol)
CC(=O)C(C)(C)CC(F)(F)F + ClCl = CC(=O)C(C)(CCl)CC(F)(F)F + Cl    chlorination of a saturated carbon                  -115                       -113
CC(=O)C(C)(C)CC(F)(F)F + O = CC(O)(O)C(C)(C)CC(F)(F)F            hydration of the carbonyl group                     -15                        35
CC(=O)C(C)(C)CC(F)(F)F + CO = COC(C)(O)C(C)(C)CC(F)(F)F          addition of methanol to the carbonyl group          -28                        29
CC(=O)C(C)(C)CC(F)(F)F + C = CC + CC(=O)C(C)CC(F)(F)F            exchange of groups with methane                     11                         4
CC(=O)C(C)(C)CCN + [H][H] = CC(O)C(C)(C)CCN                      hydrogenation of the C=O bond                       -59                        -20
CC(=O)C(C)(C)CCN + ClCl = CC(C)(CCN)C(=O)CCl + Cl                chlorination of a saturated carbon                  -106                       -103
CC(=O)C(C)(C)CCN + C = CCC(C)(C)C(C)=O + CN                      exchange of groups with methane                     26                         12
CC(=O)C(C)(C)CCN + C = CC(=O)C(C)(C)C + CCN                      exchange of groups with methane                     17                         3
CC(=O)C(C)(C)CCO = C=CC(C)(C)C(C)=O + O                          loss of water                                       42                         -8
CC(=O)C(C)(C)CCO = CC(=O)C(C)(C)CC=O + [H][H]                    loss of hydrogen from the alcohol                   70                         32
CC(=O)C(C)(C)CCO + CO = COC(C)(O)C(C)(C)CCO                      addition of methanol to the carbonyl group          -36                        24
CC(=O)C(C)(C)CCO + O = CC(O)(O)C(C)(C)CCO                        hydration of the carbonyl group                     -23                        32
CC(=O)C(C)(C)CF + [H][H] = CC(O)C(C)(C)CF                        hydrogenation of the C=O bond                       -61                        -22
CC(=O)C(C)(C)CF + C#N = CC(O)(C#N)C(C)(C)CF                      addition of hydrogen cyanide to the carbonyl group  -49                        1
CC(=O)C(C)(C)CF + O = CC(O)(O)C(C)(C)CF                          hydration of the carbonyl group                     -27                        24
CC(=O)C(C)(C)CF + ClCl = CC(=O)C(C)(CF)CCl + Cl                  chlorination of a saturated carbon                  -118                       -116
CC(=O)C(C)(C)CO + [H][H] = CC(O)C(C)(C)CO                        hydrogenation of the C=O bond                       -54                        -15
CC(=O)C(C)(C)CO + CN = CN=C(C)C(C)(C)CO + O                      imine formation with methylamine                    -6                         0
CC(=O)C(C)(C)CO + C = CC + CC(=O)C(C)CO                          exchange of groups with methane                     19                         13
CC(=O)C(C)(C)CO + NO = CC(=NO)C(C)(C)CO + O                      oxime formation                                     -46                        -38
CC(=O)C(C)(C)C[N+](=O)[O-] + C = CC(C)(C)C[N+](=O)[O-] + CC=O    exchange of groups with methane                     33                         23
CC(=O)C(C)(C)C[N+](=O)[O-] + O = CC(O)(O)C(C)(C)C[N+](=O)[O-]    hydration of the carbonyl group                     -19                        35
CC(=O)C(C)(C)C[N+](=O)[O-] + 3 [H][H] = CC(=O)C(C)(C)CN + 2 O    reduction of the nitro group with hydrogen          -434                       -421
CC(=O)C(C)(C)C[N+](=O)[O-] + C = CC(C)=O + CC(C)C[N+](=O)[O-]    exchange of groups with methane                     12                         -3
CC(=O)C(C)(C)Cc1ccccc1 + C = CC + CC(C)(C=O)Cc1ccccc1            exchange of groups with methane                     38                         33
CC(=O)C(C)(C)Cc1ccccc1 + CN = CN=C(C)C(C)(C)Cc1ccccc1 + O        imine formation with methylamine                    2                          9
CC(=O)C(C)(C)Cc1ccccc1 + CO = COC(C)(O)C(C)(C)Cc1ccccc1          addition of methanol to the carbonyl group          -32                        27
CC(=O)C(C)(C)Cc1ccccc1 + ClCl = CC(=O)C(C)(C)C(Cl)c1ccccc1 + Cl  chlorination of a saturated carbon                  -120                       -116
CC(=O)CC(C)(C)Br + Cl = CC(=O)CC(C)(C)Cl + Br                    exchange of bromine for chlorine                    6                          6
CC(=O)CC(C)(C)Br + ClCl = CC(=O)CC(C)(Br)CCl + Cl                chlorination of a saturated carbon                  -116                       -112
CC(=O)CC(C)(C)Br = CC(=O)C=C(C)C + Br                            loss of hydrogen bromide                            67                         18
CC(=O)CC(C)(C)Br + C = CC + CC(=O)CC(C)Br                        exchange of groups with methane                     21                         15